Enthalpies of isomers (calculated, gas phase, 298.15 K):

C7H12N2O3 (±0.01 eV):

isomer	ΔH relative to the lowest isomer listed (eV)
CC(C)(C)CC(=O)/N=C\[N+](=O)[O-]	0.000
CC(C)(C)CC(=O)/N=C/[N+](=O)[O-]	0.080

C8H13BrFNOS (±0.01 eV):

isomer	ΔH relative to the lowest isomer listed (eV)
CC(=O)[C@@]1(Br)C[C@H](F)[C@]1(S)N(C)C	0.133
CC(=O)[C@@]1(Br)C[C@H](F)[C@@]1(S)N(C)C	0.039
CC(=O)[C@@]1(Br)C[C@@H](F)[C@]1(S)N(C)C	0.000
CC(=O)[C@@]1(Br)C[C@@H](F)[C@@]1(S)N(C)C	0.198

C5H5N3O3 (±0.02 eV):

isomer	ΔH relative to the lowest isomer listed (eV)
CC(=O)c1nc(O)nnc1O	1.666
NC(=O)c1cn[nH]c1C(=O)O	0.000

C6H13BO3S (±0.009 eV):

isomer	ΔH relative to the lowest isomer listed (eV)
OB(O)[C@@H]1CCS[C@H](O)CC1	0.007
OB(O)[C@@H]1CCS[C@@H](O)CC1	0.000